**Bonds broken and formed, computed (gas phase, 298.15 K, bond dissociation enthalpies in kJ/mol, machine-learned potential, ±3 kJ/mol)**

O=C(C=CCO)c1ccc([N+](=O)[O-])cc1 + ammonia (N) → NCO + C=CC(=O)c1ccc([N+](=O)[O-])cc1; broken C-C in O=C(C=CCO)c1ccc([N+](=O)[O-])cc1 414.7, N-H in ammonia (N) 448.6; formed C-N in NCO 368.7, C-H in C=CC(=O)c1ccc([N+](=O)[O-])cc1 464.2; ΔH 863.3 - 832.9 = 30.4 kJ/mol

Nc1cc(-c2ccccc2)ccn1 + hydrogen sulfide (S) → thiophenol (Sc1ccccc1) + 2-aminopyridine (Nc1ccccn1); broken C-C in Nc1cc(-c2ccccc2)ccn1 492.3, S-H in hydrogen sulfide (S) 380.5; formed C-S in thiophenol (Sc1ccccc1) 366.4, C-H in 2-aminopyridine (Nc1ccccn1) 468.5; ΔH 872.8 - 834.9 = 37.9 kJ/mol